Bonds broken and formed (calculated, isolated molecules, 298.15 K, bond dissociation enthalpies in kJ/mol, ±2 kJ/mol):

c1ccc(C2CCOC2)cc1 + ClCl (chlorine) → Cl (hydrogen chloride) + Clc1ccccc1C1CCOC1; broken H-C in c1ccc(C2CCOC2)cc1 470, Cl-Cl in ClCl (chlorine) 242; formed H-Cl in Cl (hydrogen chloride) 431, C-Cl in Clc1ccccc1C1CCOC1 407; ΔH 712 - 838 = -126 kJ/mol